Calculated bond dissociation enthalpies (isolated molecules, 298.15 K, some bonds left out, ±0.5 kcal/mol):

[N-]=[N+]=NC=CCCl:

bond: radicals formed, bond dissociation enthalpy (kcal/mol)
- C-N: [N]=[N+]=[N-] + [CH]=CCCl, 86.7
- C-C: [CH]=CN=[N+]=[N-] + [CH2]Cl, 100.8
- C-Cl: [CH2]C=CN=[N+]=[N-] + [Cl] (chlorine atom), 66.2
- C-H: [N-]=[N+]=N[C]=CCCl + [H] (hydrogen atom), 108.6
- C-H: [N-]=[N+]=NC=[C]CCl + [H] (hydrogen atom), 111.8
- C-H: [N-]=[N+]=NC=C[CH]Cl + [H] (hydrogen atom), 81.1

FC(F)C1CS1:

- C-C: F[CH]F + [CH]1CS1, 96.3
- C-H: F[C](F)C1CS1 + [H] (hydrogen atom), 99.9
- C-H: FC(F)[C]1CS1 + [H] (hydrogen atom), 102.4
- C-H: FC(F)C1[CH]S1 + [H] (hydrogen atom), 101.6

C=CC(=O)CS(C)(=O)=O:

- C-C: [CH]=C (vinyl radical) + CS(=O)(=O)C[C]=O, 98.2
- C-C: C=C[C]=O + [CH2]S(C)(=O)=O, 85.1
- C-S: [CH2]C(=O)C=C + C[S](=O)=O, 65.1
- C-S: C=CC(=O)C[S](=O)=O + [CH3] (methyl radical), 74.2
- C-H: [CH]=CC(=O)CS(C)(=O)=O + [H] (hydrogen atom), 110.9
- C-H: C=[C]C(=O)CS(C)(=O)=O + [H] (hydrogen atom), 107.6
- C-H: C=CC(=O)[CH]S(C)(=O)=O + [H] (hydrogen atom), 99.3
- C-H: [CH2]S(=O)(=O)CC(=O)C=C + [H] (hydrogen atom), 104.6

Cc1cscc1C=O:

- C-C: [CH3] (methyl radical) + O=Cc1[c]csc1, 107.8
- C-C: Cc1[c]csc1 + [CH]=O (formyl radical), 102.0
- C-H: [CH2]c1cscc1C=O + [H] (hydrogen atom), 90.6
- C-H: Cc1[c]scc1C=O + [H] (hydrogen atom), 117.9
- C-H: Cc1cs[c]c1C=O + [H] (hydrogen atom), 118.1
- C-H: Cc1cscc1[C]=O + [H] (hydrogen atom), 90.3

CC(=O)ON=CO:

- C-C: [CH3] (methyl radical) + O=[C]ON=CO, 93.7
- C-O: C[C]=O (acetyl radical) + [O]N=CO, 81.9
- N-O: CC([O])=O + [N]=CO, 55.7
- C-O: [CH]=NOC(C)=O + [OH] (hydroxyl radical), 111.7
- C-H: [CH2]C(=O)ON=CO + [H] (hydrogen atom), 98.8
- C-H: CC(=O)ON=[C]O + [H] (hydrogen atom), 112.6
- O-H: CC(=O)ON=C[O] + [H] (hydrogen atom), 91.7

CC(C)C1CCOCN1:

- C-C: [CH3] (methyl radical) + C[CH]C1CCOCN1, 88.4
- C-C: C[CH]C (isopropyl radical) + [CH]1CCOCN1, 84.1
- C-H: [CH2]C(C)C1CCOCN1 + [H] (hydrogen atom), 101.5
- C-H: C[C](C)C1CCOCN1 + [H] (hydrogen atom), 97.3
- C-H: CC(C)[C]1CCOCN1 + [H] (hydrogen atom), 94.6
- C-H: CC(C)C1[CH]COCN1 + [H] (hydrogen atom), 101.3
- C-H: CC(C)C1C[CH]OCN1 + [H] (hydrogen atom), 96.5
- C-H: CC(C)C1CCO[CH]N1 + [H] (hydrogen atom), 96.9
- N-H: CC(C)C1CCOC[N]1 + [H] (hydrogen atom), 98.5

COc1nc(Br)co1:

- C-O: [CH3] (methyl radical) + [O]c1nc(Br)co1, 55.9
- C-O: C[O] (methoxy radical) + Brc1co[c]n1, 113.9
- C-Br: COc1n[c]co1 + [Br] (bromine atom), 85.5
- C-H: [CH2]Oc1nc(Br)co1 + [H] (hydrogen atom), 100.3
- C-H: COc1nc(Br)[c]o1 + [H] (hydrogen atom), 123.6

C#CCCOCC(C)C:

- C-C: [C]#C + [CH2]COCC(C)C, 125.9
- C-C: C#C[CH2] + [CH2]OCC(C)C, 75.9
- C-O: C#CC[CH2] + CC(C)C[O], 86.7
- C-O: C#CCC[O] + [CH2]C(C)C, 86.6
- C-C: C#CCCO[CH2] + C[CH]C (isopropyl radical), 85.8
- C-C: C#CCCOC[CH]C + [CH3] (methyl radical), 89.5
- C-H: [C]#CCCOCC(C)C + [H] (hydrogen atom), 133.3
- C-H: C#C[CH]COCC(C)C + [H] (hydrogen atom), 90.3
- C-H: C#CC[CH]OCC(C)C + [H] (hydrogen atom), 96.0
- C-H: C#CCCO[CH]C(C)C + [H] (hydrogen atom), 95.9
- C-H: C#CCCOC[C](C)C + [H] (hydrogen atom), 97.9
- C-H: C#CCCOCC([CH2])C + [H] (hydrogen atom), 101.8